Electron affinities of radicals, calculated (gas phase, 298.15 K, ±0.02 eV)

radical: anion | electron affinity (eV)
- O=C([CH]C1CC1)NCC1CC1: O=C([CH-]C1CC1)NCC1CC1 | 1.381
- O=C([CH]C1CC1)NCCO: O=C([CH-]C1CC1)NCCO | 1.840
- O=C([CH]C(F)(F)F)NCC1CC1: O=C([CH-]C(F)(F)F)NCC1CC1 | 2.523
- [O]CCNC(=O)CC1CC1: O=C(CC1CC1)NCC[O-] | 2.529
- O=C([CH]C(F)(F)F)NCCc1ccccc1: O=C([CH-]C(F)(F)F)NCCc1ccccc1 | 2.635
- O=C([CH]C(F)(F)F)NCc1ccccc1: O=C([CH-]C(F)(F)F)NCc1ccccc1 | 2.644
- O=C(CC1CC1)[N]CC1CC1: O=C(CC1CC1)[N-]CC1CC1 | 2.778
- O=C([CH]C(F)(F)F)NCF: O=C([CH-]C(F)(F)F)NCF | 2.792
- [O]OC(=O)CC(=O)NCCO: O=C(CC(=O)O[O-])NCCO | 2.927
- O=C(CC1CC1)[N]CCO: O=C(CC1CC1)[N-]CCO | 3.092
- O=C(CC(F)(F)F)[N]CC1CC1: O=C(CC(F)(F)F)[N-]CC1CC1 | 3.172
- O=C(CC(F)(F)F)[N]CCc1ccccc1: O=C(CC(F)(F)F)[N-]CCc1ccccc1 | 3.279
- O=C(CC(F)(F)F)[N]Cc1ccccc1: O=C(CC(F)(F)F)[N-]Cc1ccccc1 | 3.313
- O=C([CH]C(=O)OO)NCCO: O=C([CH-]C(=O)OO)NCCO | 3.340
- O=C(CC(F)(F)F)[N]CF: O=C(CC(F)(F)F)[N-]CF | 3.522
- O=C(CC(=O)OO)[N]CCO: O=C(CC(=O)OO)[N-]CCO | 3.955